## Isomers of C7H13NO3 (calculated, isolated molecules, 298.15 K, from a machine-learned potential, ±2 kJ/mol)

isomer: enthalpy above the lowest of these (kJ/mol)
- CC(C)[C@@H](O)C(=O)CC(N)=O: 0
- CCCC(=O)[C@@H](O)NC(C)=O: 6
- C=CCCC(O)(O)NC(C)=O: 33
- C=CC[C@@](O)(CC(N)=O)OC: 71
- C=C(C)C[C@@](O)(OC)C(N)=O: 75
- C=CC[C@@](O)(NC(C)=O)OC: 83
- C=CCC[C@@](O)(OC)C(N)=O: 84
- C=C[C@@](O)(CNC(C)=O)OC: 92
- CO[C@@](O)(CC(N)=O)C1CC1: 95
- C=CCC[C@@](N)(O)C(=O)OC: 97
- COC(=O)[C@@](N)(O)CC1CC1: 120
- COCC[C@@](O)(CC#N)OC: 149